# Bond dissociation enthalpies, computed (gas phase, 298.15 K, some bonds left out, ±1.8 kJ/mol)

## NCNCC(=O)O

bond  radicals formed        bond dissociation enthalpy (kJ/mol)
C-O   NCNC[C]=O + [OH]       454.9
N-H   [NH]CNCC(=O)O + [H]    424.9
N-H   NC[N]CC(=O)O + [H]     399.4
C-H   N[CH]NCC(=O)O + [H]    383.8
C-C   [CH2]NCN + O=[C]O      358.5
C-N   [NH2] + [CH2]NCC(=O)O  341.9
C-N   [CH2]N + [NH]CC(=O)O   331.1
C-H   NCN[CH]C(=O)O + [H]    330.2
C-N   [NH]CN + [CH2]C(=O)O   329.2

## NNCC(=O)O

bond  radicals formed      bond dissociation enthalpy (kJ/mol)
C-O   NNC[C]=O + [OH]      457.1
C-C   [CH2]NN + O=[C]O     362.5
N-H   [NH]NCC(=O)O + [H]   350.8
C-H   NN[CH]C(=O)O + [H]   346.5
N-H   N[N]CC(=O)O + [H]    341.5
N-N   [NH2] + [NH]CC(=O)O  276.7
C-N   [NH]N + [CH2]C(=O)O  269.8

## Nc1ccc(NCC(=O)O)cc1

bond  radicals formed                bond dissociation enthalpy (kJ/mol)
C-H   Nc1[c]cc(NCC(=O)O)cc1 + [H]    472.7
C-H   Nc1c[c]c(NCC(=O)O)cc1 + [H]    472.2
C-O   Nc1ccc(NC[C]=O)cc1 + [OH]      458.9
C-N   [NH2] + O=C(O)CNc1cc[c]cc1     430.7
C-N   Nc1cc[c]cc1 + [NH]CC(=O)O      416.5
N-H   [NH]c1ccc(NCC(=O)O)cc1 + [H]   359.5
C-C   [CH2]Nc1ccc(N)cc1 + O=[C]O     349.3
N-H   Nc1ccc([N]CC(=O)O)cc1 + [H]    343.0
C-H   Nc1ccc(N[CH]C(=O)O)cc1 + [H]   322.2
C-N   [NH]c1ccc(N)cc1 + [CH2]C(=O)O  269.3